Calculated geometry and vibrations (isolated molecules, Å, at the energy minimum):

**CC(=O)NC[SiH2]OC(C)=O, C5H11NO3Si**

21
CC(=O)NC[SiH2]OC(C)=O C5H11NO3Si
C -1.779 1.118 -2.768
C -1.314 1.768 -1.488
O -1.487 2.954 -1.262
N -0.692 0.942 -0.609
C -0.179 1.446 0.645
Si -0.126 0.195 2.024
O 1.169 -0.886 1.901
C 1.219 -1.735 0.868
C 2.354 -2.703 0.962
O 0.413 -1.697 -0.035
H -1.214 1.544 -3.596
H -2.827 1.363 -2.920
H -1.652 0.038 -2.767
H -0.549 -0.027 -0.835
H -0.838 2.255 0.975
H 0.807 1.909 0.522
H -1.374 -0.578 2.102
H 0.165 0.885 3.287
H 2.270 -3.269 1.887
H 3.291 -2.152 1.000
H 2.343 -3.370 0.108

Harmonic vibrations (cm^-1): 20, 54, 57, 72, 90, 104, 131, 153, 204, 213, 301, 378, 413, 528, 569, 589, 602, 641, 653, 706, 744, 781, 818, 908, 962, 966, 969, 1009, 1044, 1061, 1077, 1145, 1225, 1267, 1310, 1324, 1407, 1417, 1475, 1477, 1482, 1487, 1497, 1553, 1741, 1767, 2283, 2296, 3005, 3055, 3058, 3068, 3141, 3142, 3151, 3186, 3628
Zero-point energy: 102.1 kcal/mol
Entropy at 298.15 K (vibrations below 60 cm^-1 counted as 60): 477.8 J/(mol K)
Rotational constants (GHz): 2.074, 0.578, 0.477

**OCC/C(=C\CCl)C1CC1, C8H13ClO**

23
OCC/C(=C\CCl)C1CC1 C8H13ClO
O 0.365 0.829 -2.449
C 0.132 -0.526 -2.116
C 0.910 -0.962 -0.877
C 0.396 -0.315 0.384
C 0.877 0.826 0.895
C 1.956 1.663 0.307
Cl 1.270 3.250 -0.213
C -0.744 -1.030 1.020
C -1.674 -0.384 2.001
C -2.163 -0.694 0.615
H 0.061 1.388 -1.728
H 0.470 -1.101 -2.976
H -0.935 -0.721 -1.978
H 1.964 -0.745 -1.040
H 0.815 -2.046 -0.776
H 0.446 1.213 1.810
H 2.405 1.231 -0.579
H 2.723 1.909 1.035
H -0.564 -2.087 1.176
H -2.036 -0.993 2.814
H -1.521 0.655 2.247
H -2.862 -1.505 0.481
H -2.294 0.144 -0.054

Harmonic vibrations (cm^-1): 49, 58, 80, 91, 120, 183, 239, 281, 308, 379, 413, 436, 459, 535, 647, 711, 728, 797, 833, 850, 888, 906, 927, 943, 989, 1034, 1052, 1084, 1090, 1092, 1136, 1139, 1164, 1197, 1205, 1218, 1232, 1273, 1284, 1344, 1379, 1383, 1414, 1430, 1472, 1484, 1501, 1515, 1518, 1712, 3029, 3043, 3098, 3102, 3108, 3143, 3145, 3156, 3169, 3184, 3233, 3247, 3796
Zero-point energy: 123.9 kcal/mol
Entropy at 298.15 K (vibrations below 60 cm^-1 counted as 60): 441.2 J/(mol K)
Rotational constants (GHz): 1.381, 0.768, 0.603

**CS(=O)(=O)[C@]12CNCN[C@H]1N[C@H](C[C@](O)(C#N)C(F)F)C2, C11H18F2N4O3S**

39
CS(=O)(=O)[C@]12CNCN[C@H]1N[C@H](C[C@](O)(C#N)C(F)F)C2 C11H18F2N4O3S
C -3.736 -0.315 1.431
S -2.133 -1.033 1.596
O -1.927 -1.317 2.988
O -2.033 -2.100 0.632
C -0.923 0.201 1.102
C -1.083 1.511 1.873
N -2.071 2.318 1.171
C -1.577 2.813 -0.115
N -0.628 1.842 -0.637
C -1.032 0.466 -0.431
N -0.049 -0.403 -1.059
C 1.091 -0.398 -0.120
C 2.057 -1.530 -0.421
C 2.708 -1.460 -1.813
O 1.780 -1.392 -2.863
C 3.503 -2.692 -2.005
N 4.147 -3.643 -2.131
C 3.692 -0.287 -1.972
F 3.015 0.885 -1.978
F 4.555 -0.252 -0.929
C 0.456 -0.477 1.276
H -3.908 -0.020 0.401
H -4.415 -1.115 1.721
H -3.824 0.535 2.097
H -0.099 1.988 1.940
H -1.430 1.316 2.888
H -2.374 3.093 1.741
H -1.050 3.768 -0.024
H -2.444 2.958 -0.770
H -0.445 2.000 -1.618
H -2.023 0.230 -0.834
H -0.457 -1.337 -1.041
H 1.586 0.563 -0.230
H 2.846 -1.550 0.330
H 1.526 -2.483 -0.362
H 1.047 -0.827 -2.552
H 4.255 -0.363 -2.900
H 0.349 -1.519 1.578
H 1.046 0.029 2.038

Harmonic vibrations (cm^-1): 21, 30, 61, 64, 81, 102, 110, 128, 162, 171, 179, 201, 215, 235, 254, 260, 284, 296, 318, 334, 345, 378, 404, 418, 440, 470, 473, 491, 506, 544, 563, 565, 583, 611, 624, 685, 704, 737, 773, 814, 832, 844, 862, 894, 919, 931, 964, 975, 979, 1014, 1031, 1043, 1073, 1085, 1096, 1120, 1128, 1131, 1137, 1142, 1162, 1171, 1179, 1193, 1206, 1217, 1250, 1265, 1276, 1292, 1311, 1333, 1348, 1353, 1358, 1369, 1372, 1380, 1387, 1417, 1422, 1430, 1447, 1455, 1470, 1478, 1483, 1493, 1496, 1503, 1512, 1552, 2297, 2971, 2998, 3008, 3012, 3046, 3062, 3069, 3093, 3108, 3114, 3119, 3136, 3172, 3198, 3446, 3524, 3552, 3561
Zero-point energy: 197.1 kcal/mol
Entropy at 298.15 K (vibrations below 60 cm^-1 counted as 60): 609.1 J/(mol K)
Rotational constants (GHz): 0.537, 0.175, 0.152